Tautomeric equilibria, computed (isolated molecules, 298.15 K, from a machine-learned potential, ±0.4 kcal/mol):

tautomer A: tautomer B | ΔH (A to B) (kcal/mol) | ΔG (A to B) (kcal/mol)
C=C(S)c1ccco1: CC(=S)c1ccco1 | -5.0 | -5.0